Conformers (computed, isolated molecules, atoms numbered as in the SMILES, hydrogens last, ±0.1 kcal/mol):

O=C(OCO[C@H]1SCN[C@H]2OCC[C@H]21)c1cncc(Cl)c1

conformer,shape,relative energy (kcal/mol)
1,O1-C2-O3-C4 -1°; C2-O3-C4-O5 -180°; O3-C4-O5-C6 73°; C4-O5-C6-S7 75°; O1-C2-C15-C16 3°,0.00
2,O1-C2-O3-C4 5°; C2-O3-C4-O5 81°; O3-C4-O5-C6 71°; C4-O5-C6-S7 76°; O1-C2-C15-C16 180°; O5 on C6 equatorial; O11 on C10 equatorial; C13 on C14 axial,0.37
3,O1-C2-O3-C4 6°; C2-O3-C4-O5 79°; O3-C4-O5-C6 -175°; C4-O5-C6-S7 66°; O1-C2-C15-C16 -178°,1.21
4,O1-C2-O3-C4 6°; C2-O3-C4-O5 79°; O3-C4-O5-C6 -177°; C4-O5-C6-S7 64°; O1-C2-C15-C16 1°,1.51

O=C(OCO[C@H]1SCN[C@H]2OCC[C@@H]21)c1cncc(Cl)c1

conformer,shape,relative energy (kcal/mol)
1,O1-C2-O3-C4 -3°; C2-O3-C4-O5 -77°; O3-C4-O5-C6 117°; C4-O5-C6-S7 84°; O1-C2-C15-C16 180°; O5 on C6 equatorial; O11 on C10 equatorial; C13 on C14 equatorial,0.00
2,O1-C2-O3-C4 8°; C2-O3-C4-O5 78°; O3-C4-O5-C6 71°; C4-O5-C6-S7 86°; O1-C2-C15-C16 -1°; O5 on C6 equatorial; O11 on C10 equatorial; C13 on C14 equatorial,0.19
3,O1-C2-O3-C4 -8°; C2-O3-C4-O5 -80°; O3-C4-O5-C6 -80°; C4-O5-C6-S7 74°; O1-C2-C15-C16 174°; O5 on C6 equatorial; O11 on C10 equatorial; C13 on C14 equatorial,0.69
4,O1-C2-O3-C4 -1°; C2-O3-C4-O5 -180°; O3-C4-O5-C6 72°; C4-O5-C6-S7 71°; O1-C2-C15-C16 180°; O5 on C6 equatorial; O11 on C10 equatorial; C13 on C14 equatorial,0.85
5,O1-C2-O3-C4 0°; C2-O3-C4-O5 178°; O3-C4-O5-C6 73°; C4-O5-C6-S7 75°; O1-C2-C15-C16 2°; O5 on C6 equatorial; O11 on C10 equatorial; C13 on C14 equatorial,1.08

O=C(OCO[C@H]1SCN[C@@H]2OCC[C@H]12)c1cncc(Cl)c1

conformer,shape,relative energy (kcal/mol)
1,O1-C2-O3-C4 -2°; C2-O3-C4-O5 -79°; O3-C4-O5-C6 115°; C4-O5-C6-S7 71°; O1-C2-C15-C16 -1°,0.00
2,O1-C2-O3-C4 -8°; C2-O3-C4-O5 -71°; O3-C4-O5-C6 -63°; C4-O5-C6-S7 88°; O1-C2-C15-C16 175°,0.16
3,O1-C2-O3-C4 -8°; C2-O3-C4-O5 -72°; O3-C4-O5-C6 -64°; C4-O5-C6-S7 88°; O1-C2-C15-C16 -8°,0.22
4,O1-C2-O3-C4 4°; C2-O3-C4-O5 79°; O3-C4-O5-C6 -174°; C4-O5-C6-S7 63°; O1-C2-C15-C16 5°; O5 on C6 axial; O11 on C10 equatorial; C13 on C14 axial,1.25
5,O1-C2-O3-C4 3°; C2-O3-C4-O5 176°; O3-C4-O5-C6 -72°; C4-O5-C6-S7 94°; O1-C2-C15-C16 -176°; O5 on C6 axial; O11 on C10 equatorial; C13 on C14 axial,2.09

O=C(OCO[C@H]1SCN[C@@H]2OCC[C@@H]12)c1cncc(Cl)c1

conformer,shape,relative energy (kcal/mol)
1,O1-C2-O3-C4 3°; C2-O3-C4-O5 77°; O3-C4-O5-C6 70°; C4-O5-C6-S7 73°; O1-C2-C15-C16 179°; O5 on C6 axial; O11 on C10 equatorial; C13 on C14 equatorial,0.00
2,O1-C2-O3-C4 -3°; C2-O3-C4-O5 -75°; O3-C4-O5-C6 118°; C4-O5-C6-S7 78°; O1-C2-C15-C16 -180°; O5 on C6 axial; O11 on C10 equatorial; C13 on C14 equatorial,0.75
3,O1-C2-O3-C4 6°; C2-O3-C4-O5 96°; O3-C4-O5-C6 -79°; C4-O5-C6-S7 88°; O1-C2-C15-C16 -175°; O5 on C6 axial; O11 on C10 equatorial; C13 on C14 equatorial,0.80
4,O1-C2-O3-C4 0°; C2-O3-C4-O5 179°; O3-C4-O5-C6 72°; C4-O5-C6-S7 72°; O1-C2-C15-C16 -179°; O5 on C6 axial; O11 on C10 equatorial; C13 on C14 equatorial,1.05
5,O1-C2-O3-C4 -9°; C2-O3-C4-O5 -72°; O3-C4-O5-C6 -63°; C4-O5-C6-S7 90°; O1-C2-C15-C16 -8°; O5 on C6 axial; O11 on C10 equatorial; C13 on C14 equatorial,1.62